# Computed reaction enthalpies from bond strengths (gas phase, 298.15 K, bond dissociation enthalpies in kcal/mol, ±0.5 kcal/mol)

COC(O)(O)CC(C)=O + hydrogen, [H][H] -> COC(C)(O)O + acetaldehyde, CC=O; broken C-C in COC(O)(O)CC(C)=O 88.8, H-H in hydrogen, [H][H] 104.1; formed C-H in COC(C)(O)O 104.0, C-H in acetaldehyde, CC=O 89.1; ΔH 192.9 - 193.1 = -0.2 kcal/mol

COCC(O)(O)SC + hydrogen, [H][H] -> water, O + COCC(O)SC; broken O-C in COCC(O)(O)SC 95.3, H-H in hydrogen, [H][H] 104.1; formed O-H in water, O 118.6, C-H in COCC(O)SC 91.4; ΔH 199.4 - 210.0 = -10.6 kcal/mol